Relaxed molecules, calculated positions (Å). Atoms in no particular order

atom,x (Å),y (Å),z (Å)
S1,-0.27,-1.45,0.46
C2,1.04,-2.70,-1.91
C3,-1.13,1.38,1.86
Br4,0.02,-1.81,-3.32
H5,1.19,1.62,-0.54
H6,-0.60,0.22,-1.24
N7,-0.59,1.35,0.51
H8,-0.94,2.36,2.29
C9,-0.94,0.17,-0.21
H10,1.41,0.94,1.08
H11,0.43,-3.54,-1.58
S12,1.50,-1.66,-0.54
H13,0.98,2.65,0.89
H14,1.96,-3.05,-2.37
H15,-2.02,0.02,-0.18
C16,0.82,1.65,0.48
H17,-0.67,0.62,2.50
H18,-2.20,1.22,1.83

Bonds of each atom but hydrogen, with their lengths:
S1: C9 1.88, S12 2.04
C2: Br4 1.95, H11 1.09, S12 1.78, H14 1.09
C3: N7 1.45, H8 1.09, H17 1.09, H18 1.08
Br4: C2 1.95
N7: C3 1.45, C9 1.43, C16 1.44
C9: S1 1.88, H6 1.09, N7 1.43, H15 1.09
S12: S1 2.04, C2 1.78
C16: H5 1.09, N7 1.44, H10 1.10, H13 1.09

SMILES: CN(C)CSSCBr

Atoms in the order of the SMILES: C3, N7, C16, C9, S1, S12, C2, Br4

---

atom,x (Å),y (Å),z (Å)
C1,-2.06,-0.14,-1.92
H2,1.44,0.07,3.16
H3,-0.44,0.55,1.28
H4,-1.94,-1.13,0.02
H5,0.53,-0.18,-1.50
H6,2.92,-0.64,2.46
H7,-1.81,1.53,-0.52
C8,-1.36,-1.06,-0.90
O9,1.43,2.35,-0.06
C10,1.98,-0.13,2.24
H11,-1.07,-2.06,-1.21
Cl12,2.11,-1.80,0.10
C13,0.35,0.25,0.59
C14,-0.26,0.01,-0.77
H15,-0.87,1.81,-2.00
H16,0.46,-1.62,1.74
C17,1.38,1.37,0.62
O18,2.29,1.11,1.59
H19,-1.74,-0.36,-2.94
C20,1.10,-0.89,1.26
C21,-1.26,1.04,-1.33
H22,-3.15,-0.08,-1.90

Bonds of each atom but hydrogen, with their lengths:
C1: C8 1.54, H19 1.09, C21 1.54, H22 1.09
C8: C1 1.54, H4 1.09, H11 1.09, C14 1.54
O9: C17 1.19
C10: H2 1.09, H6 1.09, O18 1.43, C20 1.52
Cl12: C20 1.79
C13: H3 1.09, C14 1.51, C17 1.52, C20 1.52
C14: H5 1.09, C8 1.54, C13 1.51, C21 1.54
C17: O9 1.19, C13 1.52, O18 1.36
O18: C10 1.43, C17 1.36
C20: C10 1.52, Cl12 1.79, C13 1.52, H16 1.08
C21: C1 1.54, H7 1.09, C14 1.54, H15 1.09

Double bond: O9=C17

SMILES: O=C1OC[C@H](Cl)[C@@H]1C1CCC1

Atoms in the order of the SMILES: O9, C17, O18, C10, C20, Cl12, C13, C14, C21, C1, C8

---

atom,x (Å),y (Å),z (Å)
C1,-2.25,-1.60,-0.07
C2,0.25,0.23,2.12
O3,1.64,2.30,3.17
H4,1.87,0.39,-0.29
C5,-0.99,1.87,0.82
H6,2.50,0.95,-1.88
C7,-0.01,1.54,1.75
C8,0.49,-0.87,-2.38
H9,-3.27,-1.27,-0.29
H10,-2.49,1.08,-0.48
S11,2.11,-1.40,-1.85
O12,0.53,3.76,2.02
C13,-1.60,-2.06,-1.36
C14,-1.49,-0.49,0.59
H15,1.01,0.02,2.85
H16,-0.31,-1.81,1.80
H17,-2.33,-2.45,0.60
H18,-2.02,-2.93,-1.85
C19,-0.58,-1.46,-1.91
N20,0.78,2.62,2.36
C21,-1.72,0.84,0.25
C22,2.55,0.18,-1.11
H23,-1.15,2.90,0.56
H24,3.57,0.08,-0.76
H25,0.46,-0.08,-3.12
C26,-0.50,-0.78,1.53
O27,2.95,-1.54,-3.06

Bonds of each atom but hydrogen, with their lengths:
C1: H9 1.09, C13 1.52, C14 1.50, H17 1.09
C2: C7 1.39, H15 1.07, C26 1.39
O3: N20 1.22
C5: C7 1.39, C21 1.39, H23 1.07
C7: C2 1.39, C5 1.39, N20 1.47
C8: S11 1.78, C19 1.31, H25 1.08
S11: C8 1.78, C22 1.80, O27 1.48
O12: N20 1.22
C13: C1 1.52, H18 1.08, C19 1.30
C14: C1 1.50, C21 1.39, C26 1.40
C19: C8 1.31, C13 1.30
N20: O3 1.22, C7 1.47, O12 1.22
C21: C5 1.39, H10 1.09, C14 1.39
C22: H4 1.09, H6 1.09, S11 1.80, H24 1.08
C26: C2 1.39, C14 1.40, H16 1.08
O27: S11 1.48

Double bonds: O3=N20, C8=C19, S11=O27, C13=C19
Aromatic bonds: C2:C7, C2:C26, C5:C7, C5:C21, C14:C21, C14:C26

SMILES: C[S@](=O)C=C=CCc1ccc([N+](=O)[O-])cc1

Atoms in the order of the SMILES: C22, S11, O27, C8, C19, C13, C1, C14, C21, C5, C7, N20, O3, O12, C2, C26

---

atom,x (Å),y (Å),z (Å)
O1,2.94,-3.54,-1.41
H2,3.23,-5.29,-2.35
C3,2.49,-4.49,-2.36
C4,1.93,-0.33,-0.09
H5,2.45,-4.05,-3.36
C6,0.27,-1.01,-1.68
H7,-2.75,1.32,2.75
C8,-3.12,3.45,2.87
C9,2.17,-2.43,-1.25
H10,-1.39,2.25,-1.30
H11,-1.39,2.23,3.33
H12,-2.57,4.38,2.76
O13,-1.76,3.18,0.47
H14,0.64,2.01,-0.35
C15,0.73,-0.08,-0.76
H16,0.59,-2.89,-2.65
C17,0.98,-2.19,-1.93
H18,1.51,-4.89,-2.10
H19,3.57,-1.69,0.19
C20,-2.22,2.26,2.62
H21,-3.94,3.47,2.16
O22,-0.94,1.43,-1.53
H23,-3.53,3.41,3.88
H24,-1.53,0.18,0.75
C25,-1.61,2.25,1.23
C26,-0.06,1.17,-0.46
C27,-0.83,1.02,0.85
H28,-0.65,-0.82,-2.21
H29,-0.15,0.75,1.67
H30,2.31,0.40,0.61
C31,2.64,-1.49,-0.32

Bonds of each atom but hydrogen, with their lengths:
O1: C3 1.42, C9 1.36
C3: O1 1.42, H2 1.09, H5 1.09, H18 1.09
C4: C15 1.40, H30 1.08, C31 1.38
C6: C15 1.39, C17 1.40, H28 1.08
C8: H12 1.09, C20 1.51, H21 1.08, H23 1.09
C9: O1 1.36, C17 1.39, C31 1.40
O13: C25 1.21
C15: C4 1.40, C6 1.39, C26 1.51
C17: C6 1.40, C9 1.39, H16 1.08
C20: H7 1.09, C8 1.51, H11 1.09, C25 1.52
O22: H10 0.96, C26 1.41
C25: O13 1.21, C20 1.52, C27 1.51
C26: H14 1.10, C15 1.51, O22 1.41, C27 1.53
C27: H24 1.10, C25 1.51, C26 1.53, H29 1.10
C31: C4 1.38, C9 1.40, H19 1.08

Double bond: O13=C25
Aromatic bonds: C4:C15, C4:C31, C6:C15, C6:C17, C9:C17, C9:C31

SMILES: CCC(=O)C[C@H](O)c1ccc(OC)cc1

Atoms in the order of the SMILES: C8, C20, C25, O13, C27, C26, O22, C15, C6, C17, C9, O1, C3, C31, C4

---

atom,x (Å),y (Å),z (Å)
H1,2.13,1.83,-0.48
H2,3.14,0.63,0.36
H3,-0.48,1.00,-2.08
C4,-0.35,0.44,0.02
H5,-0.45,1.47,0.39
H6,-0.29,-1.98,2.28
C7,1.20,-1.10,1.08
H8,1.37,-0.48,-0.93
C9,-1.04,-0.46,1.04
Cl10,1.83,1.90,1.84
C11,-0.96,0.35,-1.36
H12,-2.97,-0.37,-0.82
C13,-2.32,-0.10,-1.64
O14,-2.20,-0.46,1.36
N15,-0.08,-1.30,1.57
H16,-2.78,0.23,-2.56
O17,2.19,-1.68,1.44
C18,2.14,1.07,0.29
O19,-1.19,-0.97,-1.83
C20,1.11,-0.01,0.03

Bonds of each atom but hydrogen, with their lengths:
C4: H5 1.10, C9 1.53, C11 1.51, C20 1.53
C7: N15 1.39, O17 1.20, C20 1.52
C9: C4 1.53, O14 1.20, N15 1.38
Cl10: C18 1.79
C11: H3 1.08, C4 1.51, C13 1.46, O19 1.42
C13: C11 1.46, H12 1.08, H16 1.08, O19 1.44
O14: C9 1.20
N15: H6 1.01, C7 1.39, C9 1.38
O17: C7 1.20
C18: H1 1.08, H2 1.09, Cl10 1.79, C20 1.51
O19: C11 1.42, C13 1.44
C20: C4 1.53, C7 1.52, H8 1.10, C18 1.51

Double bonds: C7=O17, C9=O14

SMILES: O=C1NC(=O)[C@H](CCl)[C@H]1[C@@H]1CO1

Atoms in the order of the SMILES: O14, C9, N15, C7, O17, C20, C18, Cl10, C4, C11, C13, O19

---

atom,x (Å),y (Å),z (Å)
H1,2.01,-2.15,0.58
C2,0.38,-0.91,-0.02
H3,1.43,-1.02,1.82
H4,-1.91,-0.20,-1.24
N5,-2.64,2.75,-0.67
C6,-0.11,0.52,-0.07
N7,-2.09,1.74,-0.71
C8,1.64,-1.14,0.76
H9,2.40,-0.41,0.50
O10,-0.20,-1.81,-0.59
H11,-0.13,0.91,0.96
H12,0.66,1.10,-0.59
C13,-1.45,0.62,-0.72

Bonds of each atom but hydrogen, with their lengths:
C2: C6 1.51, C8 1.50, O10 1.21
N5: N7 1.15
C6: C2 1.51, H11 1.10, H12 1.10, C13 1.49
N7: N5 1.15, C13 1.29
C8: H1 1.09, C2 1.50, H3 1.09, H9 1.09
O10: C2 1.21
C13: H4 1.07, C6 1.49, N7 1.29

Double bonds: C2=O10, N5=N7, N7=C13

SMILES: CC(=O)CC=[N+]=[N-]

Atoms in the order of the SMILES: C8, C2, O10, C6, C13, N7, N5